# Calculated conformers (gas phase, atoms numbered as in the SMILES, hydrogens last, ±0.004 eV)

## FC(F)(F)c1ccc([SiH2]OC[SiH3])cc1

conformer: shape | ΔE (eV)
1: F1-C2-C5-C6 33°; C7-C8-Si9-O10 54°; C8-Si9-O10-C11 59°; Si9-O10-C11-Si12 -169° | 0.000
2: F1-C2-C5-C6 93°; C7-C8-Si9-O10 107°; C8-Si9-O10-C11 -66°; Si9-O10-C11-Si12 101° | 0.020
3: F1-C2-C5-C6 -28°; C7-C8-Si9-O10 29°; C8-Si9-O10-C11 -176°; Si9-O10-C11-Si12 178° | 0.026
4: F1-C2-C5-C6 152°; C7-C8-Si9-O10 31°; C8-Si9-O10-C11 -177°; Si9-O10-C11-Si12 177° | 0.026
5: F1-C2-C5-C6 91°; C7-C8-Si9-O10 134°; C8-Si9-O10-C11 -60°; Si9-O10-C11-Si12 -103° | 0.029

## FC(F)CO[SiH2]C1CC1

1: F1-C2-C4-O5 173°; C2-C4-O5-Si6 165°; C4-O5-Si6-C7 -55°; O5-Si6-C7-C8 155° | 0.000
2: F1-C2-C4-O5 -66°; C2-C4-O5-Si6 82°; C4-O5-Si6-C7 26°; O5-Si6-C7-C8 143° | 0.001
3: F1-C2-C4-O5 -66°; C2-C4-O5-Si6 89°; C4-O5-Si6-C7 152°; O5-Si6-C7-C8 154° | 0.002
4: F1-C2-C4-O5 66°; C2-C4-O5-Si6 97°; C4-O5-Si6-C7 -64°; O5-Si6-C7-C8 152° | 0.015
5: F1-C2-C4-O5 -173°; C2-C4-O5-Si6 -173°; C4-O5-Si6-C7 -177°; O5-Si6-C7-C8 -84° | 0.023

## FC(F)CO[SiH2]C1CCC1

1: F1-C2-C4-O5 -176°; C2-C4-O5-Si6 -90°; C4-O5-Si6-C7 -154°; O5-Si6-C7-C8 55° | 0.000
2: F1-C2-C4-O5 -175°; C2-C4-O5-Si6 -136°; C4-O5-Si6-C7 159°; O5-Si6-C7-C8 -57° | 0.004
3: F1-C2-C4-O5 173°; C2-C4-O5-Si6 174°; C4-O5-Si6-C7 180°; O5-Si6-C7-C8 -49° | 0.008
4: F1-C2-C4-O5 66°; C2-C4-O5-Si6 -114°; C4-O5-Si6-C7 146°; O5-Si6-C7-C8 -49° | 0.008
5: F1-C2-C4-O5 -173°; C2-C4-O5-Si6 -171°; C4-O5-Si6-C7 -179°; O5-Si6-C7-C8 166° | 0.018

## FC(F)[SiH2]OCCCl

1: F1-C2-Si4-O5 58°; C2-Si4-O5-C6 108°; Si4-O5-C6-C7 -96°; O5-C6-C7-Cl8 69° | 0.000
2: F1-C2-Si4-O5 176°; C2-Si4-O5-C6 56°; Si4-O5-C6-C7 -131°; O5-C6-C7-Cl8 66° | 0.006
3: F1-C2-Si4-O5 57°; C2-Si4-O5-C6 -73°; Si4-O5-C6-C7 -171°; O5-C6-C7-Cl8 180° | 0.023
4: F1-C2-Si4-O5 -61°; C2-Si4-O5-C6 60°; Si4-O5-C6-C7 -108°; O5-C6-C7-Cl8 -65° | 0.056
5: F1-C2-Si4-O5 179°; C2-Si4-O5-C6 71°; Si4-O5-C6-C7 175°; O5-C6-C7-Cl8 -180° | 0.065

## FC(F)[SiH2]OCc1ccccc1

1: F1-C2-Si4-O5 55°; C2-Si4-O5-C6 76°; Si4-O5-C6-C7 -52°; O5-C6-C7-C8 107° | 0.000
2: F1-C2-Si4-O5 60°; C2-Si4-O5-C6 -67°; Si4-O5-C6-C7 -53°; O5-C6-C7-C8 108° | 0.039
3: F1-C2-Si4-O5 63°; C2-Si4-O5-C6 -61°; Si4-O5-C6-C7 -57°; O5-C6-C7-C8 110° | 0.053
4: F1-C2-Si4-O5 -72°; C2-Si4-O5-C6 51°; Si4-O5-C6-C7 -96°; O5-C6-C7-C8 127° | 0.054
5: F1-C2-Si4-O5 -176°; C2-Si4-O5-C6 71°; Si4-O5-C6-C7 160°; O5-C6-C7-C8 -11° | 0.073

## FC(F)[SiH2]OCc1ccco1

1: F1-C2-Si4-O5 -180°; C2-Si4-O5-C6 76°; Si4-O5-C6-C7 -48°; O5-C6-C7-C8 107° | 0.000
2: F1-C2-Si4-O5 -68°; C2-Si4-O5-C6 -77°; Si4-O5-C6-C7 50°; O5-C6-C7-C8 95° | 0.014
3: F1-C2-Si4-O5 -59°; C2-Si4-O5-C6 -65°; Si4-O5-C6-C7 -44°; O5-C6-C7-C8 108° | 0.026
4: F1-C2-Si4-O5 74°; C2-Si4-O5-C6 -58°; Si4-O5-C6-C7 99°; O5-C6-C7-C8 -106° | 0.041
5: F1-C2-Si4-O5 -72°; C2-Si4-O5-C6 59°; Si4-O5-C6-C7 -112°; O5-C6-C7-C8 -114° | 0.054